Bond dissociation enthalpies (calculated, isolated molecules, 298.15 K, machine-learned potential, ±2 kJ/mol)

NCC(Cc1ccncc1)[N+](=O)[O-]

bond  radicals formed                        bond dissociation enthalpy (kJ/mol)
C-N   [NH2] + [CH2]C(Cc1ccncc1)[N+](=O)[O-]  367.3
C-C   [CH2]N + O=[N+]([O-])[CH]Cc1ccncc1     343.7
C-C   NC[CH][N+](=O)[O-] + [CH2]c1ccncc1     321.6
C-C   [CH2]C(CN)[N+](=O)[O-] + [c]1ccncc1    432.8
N-H   [NH]CC(Cc1ccncc1)[N+](=O)[O-] + [H]    422.5
C-H   N[CH]C(Cc1ccncc1)[N+](=O)[O-] + [H]    378.7
C-H   NC[C](Cc1ccncc1)[N+](=O)[O-] + [H]     399.1
C-H   NCC([CH]c1ccncc1)[N+](=O)[O-] + [H]    379.3
C-H   NCC(Cc1[c]cncc1)[N+](=O)[O-] + [H]     473.3
C-H   NCC(Cc1c[c]ncc1)[N+](=O)[O-] + [H]     449.6
C-N   NC[CH]Cc1ccncc1 + O=[N+][O-]           262.6

NCC(Cc1ccncc1)c1ccccc1

bond  radicals formed                    bond dissociation enthalpy (kJ/mol)
C-N   [NH2] + [CH2]C(Cc1ccncc1)c1ccccc1  361.2
C-C   [CH2]N + [CH](Cc1ccncc1)c1ccccc1   300.1
C-C   NC[CH]c1ccccc1 + [CH2]c1ccncc1     284.9
C-C   [CH2]C(CN)c1ccccc1 + [c]1ccncc1    433.7
C-C   NC[CH]Cc1ccncc1 + [c]1ccccc1       429.8
N-H   [NH]CC(Cc1ccncc1)c1ccccc1 + [H]    421.3
C-H   N[CH]C(Cc1ccncc1)c1ccccc1 + [H]    381.8
C-H   NC[C](Cc1ccncc1)c1ccccc1 + [H]     376.9
C-H   NCC([CH]c1ccncc1)c1ccccc1 + [H]    374.3
C-H   NCC(Cc1[c]cncc1)c1ccccc1 + [H]     472.4
C-H   NCC(Cc1c[c]ncc1)c1ccccc1 + [H]     448.3
C-H   NCC(Cc1ccncc1)c1[c]cccc1 + [H]     468.0
C-H   NCC(Cc1ccncc1)c1c[c]ccc1 + [H]     470.8
C-H   NCC(Cc1ccncc1)c1cc[c]cc1 + [H]     472.9

NCC(Cl)C[SiH3]

bond  radicals formed            bond dissociation enthalpy (kJ/mol)
C-N   [NH2] + [CH2]C(Cl)C[SiH3]  360.8
C-C   [CH2]N + [SiH3]C[CH]Cl     336.7
C-Cl  NC[CH]C[SiH3] + [Cl]       352.4
C-C   NC[CH]Cl + [CH2][SiH3]     359.8
C-Si  [CH2]C(Cl)CN + [SiH3]      357.3
N-H   [NH]CC(Cl)C[SiH3] + [H]    420.4
C-H   N[CH]C(Cl)C[SiH3] + [H]    373.9
C-H   NC[C](Cl)C[SiH3] + [H]     399.3
C-H   NCC(Cl)[CH][SiH3] + [H]    409.1
Si-H  NCC(Cl)C[SiH2] + [H]       387.2

NCC(F)COC(F)(F)F

bond  radicals formed              bond dissociation enthalpy (kJ/mol)
C-N   [NH2] + [CH2]C(F)COC(F)(F)F  366.8
C-C   [CH2]N + F[CH]COC(F)(F)F     359.0
C-F   NC[CH]COC(F)(F)F + [F]       480.1
C-C   NC[CH]F + [CH2]OC(F)(F)F     383.3
C-O   [CH2]C(F)CN + [O]C(F)(F)F    411.0
C-O   NCC(F)C[O] + F[C](F)F        437.7
C-F   NCC(F)CO[C](F)F + [F]        536.6
N-H   [NH]CC(F)COC(F)(F)F + [H]    419.8
C-H   N[CH]C(F)COC(F)(F)F + [H]    384.9
C-H   NC[C](F)COC(F)(F)F + [H]     416.7
C-H   NCC(F)[CH]OC(F)(F)F + [H]    417.3

NCC(N)CCC(=O)O

bond  radicals formed            bond dissociation enthalpy (kJ/mol)
C-N   [NH2] + [CH2]C(N)CCC(=O)O  363.4
C-C   [CH2]N + N[CH]CCC(=O)O     318.0
C-N   NC[CH]CCC(=O)O + [NH2]     368.1
C-C   N[CH]CN + [CH2]CC(=O)O     344.6
C-C   [CH2]C(N)CN + [CH2]C(=O)O  363.0
C-C   [CH2]CC(N)CN + O=[C]O      390.8
C-O   NCC(N)CC[C]=O + [OH]       458.0
N-H   [NH]CC(N)CCC(=O)O + [H]    415.6
C-H   N[CH]C(N)CCC(=O)O + [H]    391.4
C-H   NC[C](N)CCC(=O)O + [H]     380.1
N-H   [NH]C(CN)CCC(=O)O + [H]    424.5
C-H   NCC(N)[CH]CC(=O)O + [H]    418.9
C-H   NCC(N)C[CH]C(=O)O + [H]    392.2
O-H   NCC(N)CCC([O])=O + [H]     457.8

NCC(N)CCc1ccccc1

bond  radicals formed              bond dissociation enthalpy (kJ/mol)
C-N   [NH2] + [CH2]C(N)CCc1ccccc1  365.0
C-C   [CH2]N + N[CH]CCc1ccccc1     321.4
C-N   NC[CH]CCc1ccccc1 + [NH2]     369.8
C-C   N[CH]CN + [CH2]Cc1ccccc1     346.3
C-C   [CH2]C(N)CN + [CH2]c1ccccc1  326.7
C-C   [CH2]CC(N)CN + [c]1ccccc1    431.2
N-H   [NH]CC(N)CCc1ccccc1 + [H]    417.0
C-H   N[CH]C(N)CCc1ccccc1 + [H]    388.2
C-H   NC[C](N)CCc1ccccc1 + [H]     380.8
N-H   [NH]C(CN)CCc1ccccc1 + [H]    420.7
C-H   NCC(N)[CH]Cc1ccccc1 + [H]    418.5
C-H   NCC(N)C[CH]c1ccccc1 + [H]    368.8
C-H   NCC(N)CCc1[c]cccc1 + [H]     472.0
C-H   NCC(N)CCc1c[c]ccc1 + [H]     472.2
C-H   NCC(N)CCc1cc[c]cc1 + [H]     473.7